# Computed bond lengths and angles (isolated molecules, atoms numbered as in the SMILES, hydrogens last)

## CP(C)/C=N\Cc1ccc([N+](=O)[O-])cc1

bond     length (Å)
C1-P2    1.842
P2-C3    1.835
P2-C4    1.847
C4=N5    1.273
N5-C6    1.453
C6-C7    1.509
C7:C8    1.394
C8:C9    1.389
C9:C10   1.385
C10-N11  1.467
N11=O12  1.223
N11-O13  1.222
C10:C14  1.386
C14:C15  1.387
C15:C7   1.396
C1-H16   1.089
C1-H17   1.090
C1-H18   1.090
C3-H19   1.090
C3-H20   1.089
C3-H21   1.089
C4-H22   1.093
C6-H23   1.096
C6-H24   1.093
C8-H25   1.080
C9-H26   1.078
C14-H27  1.078
C15-H28  1.082

angle        value (degrees)
C1-P2-C3     99.6
C1-P2-C4     99.0
C3-P2-C4     97.0
P2-C4-N5     128.4
C4-N5-C6     118.2
N5-C6-C7     111.9
C6-C7-C8     121.4
C6-C7-C15    119.3
C8-C7-C15    119.3
C7-C8-C9     120.5
C8-C9-C10    118.7
C9-C10-N11   119.0
C9-C10-C14   122.2
N11-C10-C14  118.8

## O=C(Nc1cc(Br)ccc1F)c1ccnc(C(=O)O)n1

bond     length (Å)
O1=C2    1.217
C2-N3    1.354
N3-C4    1.397
C4:C5    1.395
C5:C6    1.390
C6-Br7   1.887
C6:C8    1.386
C8:C9    1.392
C9:C10   1.376
C10-F11  1.344
C2-C12   1.508
C12:C13  1.389
C13:C14  1.385
C14:N15  1.336
N15:C16  1.333
C16-C17  1.516
C17=O18  1.195
C17-O19  1.336
C16:N20  1.327
C10:C4   1.395
N20:C12  1.332
N3-H21   1.013
C5-H22   1.076
C8-H23   1.079
C9-H24   1.080
C13-H25  1.079
C14-H26  1.081
O19-H27  0.971

angle       value (degrees)
O1-C2-N3    126.8
O1-C2-C12   120.4
N3-C2-C12   112.8
C2-N3-C4    127.1
N3-C4-C5    124.6
N3-C4-C10   117.0
C5-C4-C10   118.4
C4-C5-C6    118.7
C5-C6-Br7   118.5
C5-C6-C8    122.4
Br7-C6-C8   119.1
C6-C8-C9    118.8
C8-C9-C10   119.0
C9-C10-F11  119.8

## CS(=O)(=O)c1ccc2c(c1)[C@@H](C[C@H](O)NN)SCN2

bond     length (Å)
C1-S2    1.768
S2=O3    1.435
S2=O4    1.434
S2-C5    1.753
C5:C6    1.395
C6:C7    1.379
C7:C8    1.407
C8:C9    1.408
C9:C10   1.392
C9-C11   1.511
C11-C12  1.532
C12-C13  1.519
C13-O14  1.426
C13-N15  1.439
N15-N16  1.424
C11-S17  1.815
S17-C18  1.800
C18-N19  1.438
C10:C5   1.387
N19-C8   1.376
C1-H20   1.088
C1-H21   1.086
C1-H22   1.086
C6-H23   1.081
C7-H24   1.083
C10-H25  1.083
C11-H26  1.090
C12-H27  1.097
C12-H28  1.091
C13-H29  1.089
O14-H30  0.961
N15-H31  1.013
N16-H32  1.010
N16-H33  1.015
C18-H34  1.087
C18-H35  1.094
N19-H36  1.005

angle      value (degrees)
C1-S2-O3   107.4
C1-S2-O4   107.4
C1-S2-C5   104.0
O3-S2-O4   120.6
O3-S2-C5   108.1
O4-S2-C5   108.2
S2-C5-C6   120.2
S2-C5-C10  119.7
C6-C5-C10  120.1
C5-C6-C7   119.1
C6-C7-C8   121.4
C7-C8-C9   119.3
C7-C8-N19  118.3
C9-C8-N19  122.3

## C#Cc1ccc(C)o1

bond    length (Å)
C1#C2   1.207
C2-C3   1.412
C3:C4   1.361
C4:C5   1.427
C5:C6   1.359
C6-C7   1.481
C6:O8   1.360
O8:C3   1.369
C1-H9   1.061
C4-H10  1.075
C5-H11  1.075
C7-H12  1.089
C7-H13  1.087
C7-H14  1.089

angle     value (degrees)
C1-C2-C3  179.4
C2-C3-C4  132.4
C2-C3-O8  117.5
C4-C3-O8  110.1
C3-C4-C5  106.2
C4-C5-C6  106.6
C5-C6-C7  133.4
C5-C6-O8  110.1
C7-C6-O8  116.4
C6-O8-C3  107.0

## CC(C)(C)NCc1c(Br)nnn1B(O)OC(=O)O

bond     length (Å)
C1-C2    1.523
C2-C3    1.524
C2-C4    1.527
C2-N5    1.483
N5-C6    1.468
C6-C7    1.489
C7:C8    1.367
C8-Br9   1.859
C8:N10   1.360
N10:N11  1.293
N11:N12  1.362
N12-B13  1.483
B13-O14  1.326
B13-O15  1.374
O15-C16  1.342
C16=O17  1.195
C16-O18  1.336
N12:C7   1.369
C1-H19   1.091
C1-H20   1.089
C1-H21   1.089
C3-H22   1.090
C3-H23   1.089
C3-H24   1.090
C4-H25   1.089
C4-H26   1.091
C4-H27   1.089
N5-H28   1.016
C6-H29   1.092
C6-H30   1.091
O14-H31  1.001
O18-H32  0.963

angle       value (degrees)
C1-C2-C3    109.6
C1-C2-C4    109.8
C1-C2-N5    105.7
C3-C2-C4    110.5
C3-C2-N5    109.2
C4-C2-N5    111.9
C2-N5-C6    116.5
N5-C6-C7    110.6
C6-C7-C8    130.2
C6-C7-N12   126.0
C8-C7-N12   103.7
C7-C8-Br9   127.9
C7-C8-N10   110.0
Br9-C8-N10  122.1

## O/N=C\[C@@H]1CCC[C@H](F)CCN1

bond     length (Å)
O1-N2    1.409
N2=C3    1.276
C3-C4    1.513
C4-C5    1.527
C5-C6    1.530
C6-C7    1.537
C7-C8    1.523
C8-F9    1.406
C8-C10   1.517
C10-C11  1.522
C11-N12  1.464
N12-C4   1.458
O1-H13   0.960
C3-H14   1.085
C4-H15   1.092
C5-H16   1.092
C5-H17   1.094
C6-H18   1.093
C6-H19   1.091
C7-H20   1.094
C7-H21   1.091
C8-H22   1.088
C10-H23  1.092
C10-H24  1.091
C11-H25  1.090
C11-H26  1.092
N12-H27  1.009

angle        value (degrees)
O1-N2-C3     110.8
N2-C3-C4     126.1
C3-C4-C5     110.0
C3-C4-N12    113.3
C5-C4-N12    111.7
C4-C5-C6     115.1
C5-C6-C7     117.1
C6-C7-C8     117.0
C7-C8-F9     107.3
C7-C8-C10    116.8
F9-C8-C10    106.0
C8-C10-C11   112.5
C10-C11-N12  110.4
C11-N12-C4   115.3